**Calculated enthalpies of isomers (gas phase, 298.15 K, machine-learned potential, ±0.2 kcal/mol)**

C9H15N:

isomer	enthalpy above the lowest of these (kcal/mol)
CC(C)[C@@H]1CCC[C@H]1C#N	0.3
CC(C)[C@@H]1CCC[C@@H]1C#N	0.0

C7H12F3N3:

isomer	enthalpy above the lowest of these (kcal/mol)
NC[C@@]12CC[C@H]1N(C(F)(F)F)CN2	30.7
NC[C@@]12CC[C@@H]1N(C(F)(F)F)CN2	0.0